Interaction energies, calculated (isolated molecules, molecules kept rigid in the shapes that they have in contact, zero with the same shapes far apart, ±0.4 kJ/mol)

c1cscn1 and N-methylacetamide, CNC(C)=O, N···C

distance (Å): interaction energy (kJ/mol)
2.81: -12
3.01: -23
3.21: -26
3.41: -24
3.61: -21
3.91: -17
4.21: -13
4.71: -8
5.21: -5
6.21: -2
7.21: -1
9.21: -1

OCC#CBr and ethylene oxide, C1CO1, H···O

1.44: -8
1.64: -30
1.84: -34
2.04: -32
2.24: -28
2.54: -20
2.84: -15
3.34: -9
3.84: -5
4.84: -2
5.84: -1
7.84: 0

C=C/C=C/C=O and dimethyl ether, COC, C···O

2.48: -8
2.68: -16
2.88: -18
3.08: -17
3.28: -15
3.58: -11
3.88: -8
4.38: -5
4.88: -3
5.88: -2
6.88: -1
8.88: 0

CO[SiH2]S and pyrrole, c1cc[nH]c1, Si···C

3.27: -16
3.47: -30
3.67: -34
3.87: -32
4.07: -28
4.37: -22
4.67: -16
5.17: -10
5.67: -6
6.67: -2
7.67: -1
9.67: 0

CC#C/C=C/C and acetamide, CC(N)=O, C···H

1.95: -11
2.15: -24
2.35: -27
2.55: -25
2.75: -22
3.05: -17
3.35: -12
3.85: -8
4.35: -5
5.35: -2
6.35: -1
8.35: 0

O[SiH2]OCS and aniline, Nc1ccccc1, Si···C

3.29: -20
3.49: -33
3.69: -37
3.89: -35
4.09: -31
4.39: -24
4.69: -19
5.19: -12
5.69: -8
6.69: -3
7.69: -2
9.69: -1